Computed reaction enthalpies from bond strengths (gas phase, 298.15 K, bond dissociation enthalpies in kcal/mol, machine-learned potential, ±0.5 kcal/mol)

C=CC1CC1C(C)(C)C + hydrogen fluoride (F) → CC(C)(C)C1CC1F + ethylene (C=C); broken C-C in C=CC1CC1C(C)(C)C 109.3, F-H in hydrogen fluoride (F) 136.3; formed C-F in CC(C)(C)C1CC1F 119.4, C-H in ethylene (C=C) 110.5; ΔH 245.6 - 229.9 = 15.7 kcal/mol

C=CC1CC1C(N)=O + hydrogen fluoride (F) → NF + C=CC1CC1C=O; broken N-C in C=CC1CC1C(N)=O 99.9, F-H in hydrogen fluoride (F) 136.3; formed N-F in NF 69.7, C-H in C=CC1CC1C=O 89.6; ΔH 236.2 - 159.3 = 76.9 kcal/mol

C=CC1CC1C=O + water (O) → C=CC1CC1C(=O)O + hydrogen ([H][H]); broken C-H in C=CC1CC1C=O 89.6, O-H in water (O) 118.6; formed C-O in C=CC1CC1C(=O)O 109.5, H-H in hydrogen ([H][H]) 104.1; ΔH 208.2 - 213.6 = -5.4 kcal/mol

C=CC1CC1CC + hydrogen sulfide (S) → methanethiol (CS) + C=CC1CC1C; broken C-C in C=CC1CC1CC 85.6, S-H in hydrogen sulfide (S) 90.9; formed C-S in methanethiol (CS) 74.4, C-H in C=CC1CC1C 97.1; ΔH 176.5 - 171.5 = 5.0 kcal/mol

C=CC1CC1CCl + chloromethane (CCl) → chloroethane (CCCl) + C=CC1CC1Cl; broken C-C in C=CC1CC1CCl 96.7, C-Cl in chloromethane (CCl) 83.6; formed C-C in chloroethane (CCCl) 89.2, C-Cl in C=CC1CC1Cl 90.6; ΔH 180.3 - 179.8 = 0.5 kcal/mol

C=CC1CC1Cl + hydrogen bromide (Br) → C=CC1CC1Br + hydrogen chloride (Cl); broken C-Cl in C=CC1CC1Cl 90.6, Br-H in hydrogen bromide (Br) 87.2; formed C-Br in C=CC1CC1Br 76.4, Cl-H in hydrogen chloride (Cl) 103.0; ΔH 177.8 - 179.4 = -1.6 kcal/mol